Deprotonation enthalpies (computed, gas phase, 298.15 K, ±2 kJ/mol):

NCCC=CS:

ion formed: atom | deprotonation enthalpy (kJ/mol)
- NCCC=C[S-]: S | 1435

CC(C)NC(=O)NS(C)=O:

- CC(C)NC(=O)[N-]S(C)=O: N | 1417
- CC(C)[N-]C(=O)NS(C)=O: N | 1451
- [CH2-]S(=O)NC(=O)NC(C)C: C | 1495

CSC1CCCC1C(=O)O:

- CSC1CCCC1C(=O)[O-]: O | 1418
- CSC1CCC[C-]1C(=O)O: C | 1500

NC(O)C(=O)OCC=O:

- NC(O)C(=O)O[CH-]C=O: C | 1445
- NC([O-])C(=O)OCC=O: O | 1486
- N[C-](O)C(=O)OCC=O: C | 1518
- [NH-]C(O)C(=O)OCC=O: N | 1542